**Computed conformers of CCOc1cc(/N=N/[C@H]2CCC[C@@H](C(N)=O)S2)n(C)c1O (isolated molecules, atoms numbered as in the SMILES, hydrogens last, ±0.4 kJ/mol)**

| conformer | shape | ΔE (kJ/mol) |
| --- | --- | --- |
| 1 | C1-C2-O3-C4 -178°; C2-O3-C4-C5 -3°; C5-C6-N7-N8 -2°; N7-N8-C9-C10 125°; C12-C13-C14-N15 173°; N8 on C9 equatorial; C14 on C13 equatorial | 0.00 |
| 2 | C1-C2-O3-C4 -179°; C2-O3-C4-C5 1°; C5-C6-N7-N8 -2°; N7-N8-C9-C10 130°; C12-C13-C14-N15 87°; N8 on C9 equatorial; C14 on C13 equatorial | 0.99 |
| 3 | C1-C2-O3-C4 -74°; C2-O3-C4-C5 -12°; C5-C6-N7-N8 -1°; N7-N8-C9-C10 132°; C12-C13-C14-N15 175°; N8 on C9 equatorial; C14 on C13 equatorial | 2.72 |
| 4 | C1-C2-O3-C4 74°; C2-O3-C4-C5 -83°; C5-C6-N7-N8 0°; N7-N8-C9-C10 -122°; C12-C13-C14-N15 175°; N8 on C9 equatorial; C14 on C13 equatorial | 3.97 |